Geometry, computed (gas phase, Å, at the energy minimum):

46
C18H22F3NOS
F 2.889 0.116 1.591
H 4.254 1.834 -2.846
C 2.461 -0.763 -2.610
H -2.523 -1.285 2.547
H 0.670 -2.761 0.171
H 5.108 -0.062 0.211
C -1.356 -0.954 0.777
C 2.374 -1.037 1.147
H -0.717 -1.771 1.087
C 3.562 0.683 -1.101
H 5.531 1.435 -0.632
H -2.328 2.199 2.817
H 2.613 -1.775 -2.976
C -5.160 1.063 0.450
N 2.862 -0.621 -1.200
H 2.487 1.842 -2.602
H 3.082 1.336 -0.374
F 3.340 -1.951 1.209
C -3.147 0.571 1.691
H -5.945 0.744 -0.223
H -4.883 -1.423 -0.433
H -5.918 3.061 0.641
H 1.410 -0.468 -2.757
H 1.040 1.094 -0.710
C -2.083 -0.429 2.028
H 5.514 -0.109 -1.505
C -0.575 0.138 0.119
C 5.020 0.476 -0.730
C 0.702 0.160 -0.278
H 0.602 -2.254 -1.509
C 1.774 -0.923 -0.265
C 3.403 1.247 -2.511
O 3.309 0.089 -3.325
F 1.435 -1.397 2.036
C -4.126 2.776 1.790
H -1.152 1.041 -0.053
H -1.339 0.009 2.694
H 2.090 -2.967 -0.852
C -5.143 2.367 0.934
C 1.245 -2.317 -0.635
C -4.133 -1.249 0.336
S -2.536 -1.643 -0.451
H -4.106 3.791 2.162
C -4.170 0.162 0.829
C -3.128 1.880 2.161
H -4.309 -1.955 1.149
SMILES: C[C@H]1COCN1[C@](C)(/C=C\[C@H]1Cc2ccccc2CS1)C(F)(F)F

53
C17H30N2O2S2
H 1.975 3.601 3.046
O 0.109 0.817 0.810
S 2.346 -1.452 -1.216
H -2.431 0.915 0.153
H 0.262 -2.557 -0.877
H 2.893 -1.509 -3.507
C -0.287 -0.481 -1.144
H 1.793 -0.202 2.603
H -1.741 -1.433 0.162
H -3.736 -2.151 -3.154
H 1.135 1.121 -0.945
H -4.361 -2.376 -0.785
H 1.738 0.014 4.979
C 0.873 1.750 2.845
H 3.417 0.464 4.641
C -1.736 -0.891 -0.787
H 4.871 0.874 1.336
C -2.140 -1.840 -1.948
H 1.402 2.424 0.882
C 1.269 3.001 3.618
C 2.378 0.736 4.473
C -0.339 -0.481 -2.679
H -2.168 -2.880 -1.594
H -4.848 0.566 -0.698
H 1.511 -2.559 -3.165
H 0.014 1.285 3.336
H 1.480 0.495 -3.268
N -1.091 -1.706 -2.954
S 2.066 2.405 5.142
C 0.124 0.874 -0.603
H 0.699 -1.499 0.473
H -5.426 -1.403 -1.796
H -0.895 0.416 -2.992
O 3.121 1.325 2.231
H -0.558 1.653 -0.962
H -1.494 -1.687 -3.882
C 0.650 -1.573 -0.613
C 0.522 2.033 1.402
C -4.146 -0.237 -0.476
H -0.281 2.778 1.335
H 3.698 -0.458 1.352
C 0.998 -0.475 -3.411
H 0.800 -0.577 -4.483
C 2.050 0.792 2.983
C -4.423 -1.450 -1.375
C -2.718 0.272 -0.678
H 4.585 -0.027 2.836
H -2.680 0.868 -1.590
C 1.946 -1.579 -2.973
H 0.409 3.610 3.887
N -3.453 -1.460 -2.469
C 4.115 0.370 1.932
H -4.297 -0.515 0.568
SMILES: CO[C@H]1CSC[C@H]1COC[C@]12CSCC[C@H]1N[C@@H]1NCCC[C@@H]12

53
C17H30N2O2S2
C 0.701 -3.553 -0.668
C 0.349 -2.858 -1.978
C -0.064 3.125 -0.674
H -1.329 0.807 -1.392
H 1.517 -5.532 -0.290
C -2.471 0.833 2.804
C 1.987 4.341 -0.691
H 1.374 2.845 1.719
H 2.368 1.487 1.213
H -1.786 3.940 0.079
C 0.709 1.898 -0.100
H 0.663 -0.612 1.432
N -1.430 3.021 -0.152
H 3.462 2.776 -0.477
H -3.308 2.552 1.832
H 2.061 4.073 -1.755
C -2.694 1.689 1.559
H 0.119 5.142 -0.692
H -1.579 -2.148 -1.373
H -2.018 1.435 3.594
C -1.358 2.166 1.027
C -0.379 -4.220 1.315
H -0.890 -1.274 -2.759
O -0.100 -0.790 -0.911
H 2.611 -4.443 -1.158
H 1.276 -2.447 -2.388
H -0.097 3.072 -1.771
H -0.117 -3.670 -3.950
O -0.511 -3.954 -0.063
S -1.433 -0.623 2.508
C 1.573 -4.748 -1.042
H -3.412 0.439 3.185
H 1.164 1.329 -0.911
C -0.655 -1.742 -1.795
S 0.941 -5.380 -2.634
C -1.049 0.191 -0.532
C 1.812 2.353 0.851
N 0.592 4.361 -0.252
C -0.161 -3.957 -2.902
H 0.292 -5.063 1.505
H 1.238 -2.874 0.003
H 2.401 5.341 -0.581
H -0.006 -3.341 1.848
H 0.502 0.792 2.499
C -0.413 1.057 0.555
C -0.002 0.192 1.742
H -1.182 -4.232 -2.642
C 2.767 3.326 0.159
H 3.362 3.841 0.912
H -1.945 -0.309 -0.157
H -0.846 2.677 1.859
H -1.369 -4.466 1.690
H -3.238 1.132 0.796
SMILES: CO[C@H]1CSC[C@H]1COC[C@]12CSCC[C@@H]1N[C@H]1NCCC[C@H]12

53
C17H30N2O2S2
S -0.393 -3.235 1.304
C 0.882 -0.737 -1.802
H 2.367 2.590 -2.938
C 0.741 1.198 -3.337
H -2.335 1.021 -0.473
C 2.239 1.531 -3.159
C -2.125 1.139 2.354
H 1.493 0.428 0.502
H 2.705 -1.055 -2.962
H -1.390 -1.782 -0.251
H 1.214 -4.745 0.364
C 2.041 -2.239 -0.432
H -0.465 -3.043 -1.089
C 0.753 -1.400 -0.415
H 0.613 0.484 -4.155
H 0.303 1.275 -1.226
C 0.775 -0.370 0.715
H 1.427 -4.494 2.094
H 3.304 -3.527 0.726
C 2.363 -2.982 0.848
H -2.163 1.611 3.339
C 0.170 0.586 -2.062
H 1.070 -0.839 1.656
C -0.448 -2.327 -0.265
O -2.178 3.149 0.903
H -3.092 4.429 2.250
H -3.828 2.332 1.816
N 3.022 -1.256 -0.862
H -3.585 -0.231 3.223
C 2.427 -0.581 -2.011
O -0.528 0.158 0.864
H 2.720 1.226 -1.189
S -3.768 -0.429 0.838
H 0.192 2.098 -3.617
H 1.881 -3.011 -1.208
H 0.521 -1.460 -2.541
H -4.030 1.578 -0.446
H -2.157 -1.028 2.539
H -0.172 1.931 1.861
H -1.489 3.843 2.742
N 2.898 0.786 -2.083
H -0.904 0.424 -2.158
C -2.859 -0.206 2.414
H -1.634 5.022 1.425
H -0.161 0.462 2.861
C -3.222 1.149 0.142
C 1.251 -3.985 1.148
H 2.775 1.334 -4.090
H 2.498 -2.291 1.679
C -0.655 0.959 2.016
H 3.922 -1.657 -1.085
C -2.097 4.155 1.888
C -2.890 2.013 1.344
SMILES: CO[C@H]1CSC[C@H]1COC[C@]12CSCC[C@@H]1N[C@@H]1NCCC[C@@H]12

53
C17H30N2O2S2
C -0.990 -1.810 -0.493
N 3.151 3.489 0.118
C 3.535 1.392 -1.149
H -3.505 -4.095 -3.648
H 2.754 0.232 0.446
H -0.700 3.117 0.951
H 1.243 1.818 4.418
C 1.230 1.498 2.310
H 1.912 -0.051 -1.067
O -0.627 -0.458 -0.299
S -3.923 -1.737 -3.309
H -1.545 1.754 0.215
C -0.933 2.059 1.062
C -0.697 2.404 3.715
S -1.957 1.873 2.536
C -2.864 -5.336 -1.309
C 2.361 0.726 -0.447
H -0.671 -0.545 1.761
H -0.418 3.434 3.495
C -2.878 -3.219 -3.502
H -1.636 -2.153 0.321
H -3.525 -5.598 -2.138
H 0.906 -0.871 1.018
H 4.294 0.650 -1.403
C 0.520 1.498 3.662
C 1.843 3.034 0.557
H 1.167 3.859 0.318
C 0.004 -0.252 0.950
H 1.995 0.710 2.354
C -2.029 -3.331 -2.237
O -2.720 -3.941 -1.165
H 0.221 0.477 3.913
H -3.623 -1.419 -0.932
H -1.893 -5.814 -1.467
H -1.073 -1.470 -2.592
H 3.037 4.114 -0.666
N 1.812 2.804 2.007
H 0.692 1.972 -0.953
H -3.299 -5.706 -0.385
H 4.444 1.964 0.703
C 0.354 1.219 1.071
H -2.916 -0.088 -1.872
H 4.987 2.933 -0.654
H -2.236 -3.103 -4.374
H -1.163 2.374 4.698
C 1.275 1.734 -0.060
H 3.211 1.863 -2.082
H -0.092 -2.442 -0.501
C -1.713 -1.903 -1.818
H 2.724 2.957 2.412
C -3.047 -1.165 -1.820
H -1.113 -3.899 -2.446
C 4.113 2.447 -0.222
SMILES: CO[C@H]1CSC[C@H]1COC[C@@]12CSCC[C@@H]1N[C@H]1NCCC[C@H]12

18
C6H5N5O2
N 0.047 2.158 0.138
C -0.658 -0.089 -0.419
C -0.752 1.296 -0.431
N 1.267 0.209 0.882
C 1.047 1.534 0.794
H 1.906 3.308 1.269
N 1.919 2.325 1.462
C 0.716 -2.103 0.401
H -0.035 -3.887 -0.187
H -0.967 -2.517 -0.735
H -3.245 0.461 -2.158
C 0.423 -0.620 0.280
H 2.760 1.898 1.800
O 1.677 -2.516 1.010
O -1.847 1.633 -1.165
N -1.718 -0.620 -1.160
N -0.185 -2.896 -0.227
C -2.355 0.425 -1.555
SMILES: NC(=O)c1nc(N)nc2ocnc12